Geometry (computed, isolated molecules, Å, at the energy minimum)

39
C12H17N3O5SSi
C -0.5126 2.7003 2.1157
H -1.5730 -0.6882 -1.8064
C 0.5314 1.0221 0.5221
H -0.0066 3.3196 2.8620
H -0.0530 -1.6569 1.9269
H -1.2578 3.3409 1.6408
H -1.9964 1.8514 3.2267
O -2.8385 -3.3179 0.0763
C 1.4724 3.1698 0.6089
H -0.2347 -4.3370 -1.3776
H 3.2228 5.7767 0.1851
C 2.3952 2.7971 -0.3542
O -2.6702 -3.0999 -2.4002
C -1.5918 -1.2884 -0.8966
C 1.4213 -0.7283 -1.0163
C 0.4474 -3.5203 -1.6122
O 2.2538 -1.0863 -1.8672
H 3.1962 0.2942 -2.0932
H 0.3234 -3.2651 -2.6632
O 3.3621 1.2346 -1.8486
S -2.8337 -2.5120 -1.1080
C 0.4964 2.2799 1.0825
H -0.4561 -3.3179 1.4903
H 1.2368 -2.8005 1.5403
N -1.2071 1.5431 2.6765
H -0.5923 1.0454 3.3086
H -1.9113 -0.6565 -0.0673
H -0.1996 0.3054 0.8642
C 2.4458 1.5305 -0.9298
H -4.7247 -1.7986 -2.0133
N 1.7170 4.4987 0.9592
Si 0.1090 -2.0632 -0.5250
C 1.4696 0.6280 -0.4631
C 0.2233 -2.4907 1.2823
H -4.8196 -1.8857 -0.3385
H 1.4727 -3.8588 -1.4633
O 3.2053 3.8684 -0.6084
N -4.2438 -1.6595 -1.1364
C 2.7209 4.8257 0.2206
SMILES: C[Si](C)(CS(N)(=O)=O)C(=O)c1cc(CN)c2ncoc2c1O

21
C7H9NO4
H 0.8772 0.0862 -1.1843
C -1.0759 -0.2560 -0.2520
O -1.4947 -0.9425 0.8131
H -3.8707 0.8601 -2.6942
H 3.3546 0.9429 2.4580
H -2.9725 2.2207 -3.4165
H 1.9523 -2.2777 1.9190
H 2.6242 -0.4686 3.2588
C 0.2641 -0.3548 -0.4260
O -0.7903 1.2017 -2.5103
H -3.5805 2.3083 -1.7431
C 2.0203 -1.6560 1.0209
C -1.8710 1.0814 -2.0179
C -3.1581 1.6605 -2.5080
C 2.5998 0.1678 2.3697
H 1.6127 0.6303 2.2978
N -0.3738 -1.5405 1.4049
H 2.4336 -2.2514 0.2091
O 2.9103 -0.5792 1.2096
C 0.6439 -1.1908 0.6612
O -2.1055 0.3575 -0.8699
SMILES: COCc1cc(OC(C)=O)on1

18
C4H8BNO4
H 0.2127 0.6322 -1.1977
H -1.4046 0.2853 -2.8337
C -1.8719 -0.4619 -2.1865
O 1.8956 1.0072 2.3960
C -0.2781 -0.0884 -0.5375
O -1.6301 -0.1716 -0.8238
H 2.0294 0.0597 2.5276
O 0.6133 2.5330 1.1422
H -2.9468 -0.4417 -2.3315
H 1.2070 3.1629 1.5576
O 1.5605 -1.8229 1.5487
B 0.8826 1.2594 1.5294
H -1.4944 -1.4534 -2.4483
C 0.7980 -1.2242 0.8286
H 0.8936 -1.9163 -1.2011
H -0.9084 -0.0524 1.5471
C 0.0066 0.0708 0.9664
N 0.4351 -1.3778 -0.4836
SMILES: CO[C@@H]1NC(=O)[C@H]1B(O)O

30
C13H13NO3
N 0.0614 -1.1301 0.3149
O 0.3972 0.7389 -1.0839
C -0.6949 -2.2583 0.2422
C -2.4608 2.7742 -1.9595
H -2.7096 3.8260 -1.9697
H 0.0130 0.6079 1.4671
C -1.7984 0.0643 -1.9212
C -0.8767 1.0208 -1.5098
H 2.6461 1.3897 1.8517
C -3.0554 0.4843 -2.3554
H -3.7705 -0.2609 -2.6744
H 3.8741 -2.5303 3.1981
C 0.7353 -0.6098 -0.8469
O -0.9047 -2.8967 -0.7688
H -1.1144 -2.5408 1.2179
H -1.5676 -0.9907 -1.9085
H 0.4986 -1.2579 -1.6869
C 0.2729 -0.4439 1.5798
C -1.2072 2.3747 -1.5243
H 1.8094 -0.5885 -0.6745
O 2.0908 -1.7672 2.4804
H 4.8093 0.0104 2.8437
H -0.4687 3.0929 -1.1978
C 1.6764 -0.5404 2.0555
H -4.3724 2.1402 -2.7155
C 3.8225 -0.3673 2.6459
C -3.3944 1.8291 -2.3785
C 3.3978 -1.6391 2.8344
C 2.6948 0.3524 2.1327
H -0.4039 -0.8841 2.3115
SMILES: O=CN(COc1ccccc1)Cc1ccco1